**Bonds broken and formed (computed, isolated molecules, 298.15 K, bond dissociation enthalpies in kJ/mol, ±2 kJ/mol)**

CCc1ccc(N(C)C)cc1 + Br → CCc1ccc(Br)cc1 + CNC
Broken: C-N in CCc1ccc(N(C)C)cc1 393.4, Br-H in Br 364.7
Formed: C-Br in CCc1ccc(Br)cc1 344.9, N-H in CNC 392.6
ΔH = 758.1 - 737.5 = 20.6 kJ/mol

CCc1ccc(OC(C)=O)cc1 + BrBr → CC(=O)Oc1ccc(Br)cc1 + CCBr
Broken: C-C in CCc1ccc(OC(C)=O)cc1 430.0, Br-Br in BrBr 192.5
Formed: C-Br in CC(=O)Oc1ccc(Br)cc1 344.2, C-Br in CCBr 296.5
ΔH = 622.5 - 640.7 = -18.2 kJ/mol